**Conformers (computed, gas phase, atoms numbered as in the SMILES, hydrogens last, ±0.1 kcal/mol)**

NC/C(F)=N/O

| conformer | shape | relative energy (kcal/mol) |
| --- | --- | --- |
| 1 | H7-N1-C2-C3 59°; N1-C2-C3-F4 180°; C3-N5-O6-H11 179° | 0.00 |
| 2 | H7-N1-C2-C3 66°; N1-C2-C3-F4 -58°; C3-N5-O6-H11 180° | 1.48 |
| 3 | H7-N1-C2-C3 168°; N1-C2-C3-F4 -66°; C3-N5-O6-H11 -180° | 1.50 |
| 4 | H7-N1-C2-C3 -58°; N1-C2-C3-F4 -180°; C3-N5-O6-H11 0° | 1.81 |
| 5 | H7-N1-C2-C3 167°; N1-C2-C3-F4 -66°; C3-N5-O6-H11 0° | 3.03 |

NC/C(N)=N/O

| conformer | shape | relative energy (kcal/mol) |
| --- | --- | --- |
| 1 | H7-N1-C2-C3 -75°; N1-C2-C3-N4 -49°; C2-C3-N4-H11 29°; C3-N5-O6-H13 178° | 0.00 |
| 2 | H7-N1-C2-C3 56°; N1-C2-C3-N4 -69°; C2-C3-N4-H11 -33°; C3-N5-O6-H13 -177° | 2.12 |
| 3 | H7-N1-C2-C3 172°; N1-C2-C3-N4 -65°; C2-C3-N4-H11 -34°; C3-N5-O6-H13 -179° | 4.21 |

NC/C(N)=N\O

| conformer | shape | relative energy (kcal/mol) |
| --- | --- | --- |
| 1 | H7-N1-C2-C3 79°; N1-C2-C3-N4 -6°; C2-C3-N4-H11 34°; C3-N5-O6-H13 180° | 0.00 |
| 2 | H7-N1-C2-C3 160°; N1-C2-C3-N4 -39°; C2-C3-N4-H11 167°; C3-N5-O6-H13 -178° | 0.51 |
| 3 | H7-N1-C2-C3 -60°; N1-C2-C3-N4 117°; C2-C3-N4-H11 -37°; C3-N5-O6-H13 -177° | 1.81 |
| 4 | H7-N1-C2-C3 -56°; N1-C2-C3-N4 15°; C2-C3-N4-H11 -173°; C3-N5-O6-H13 179° | 2.32 |
| 5 | H7-N1-C2-C3 57°; N1-C2-C3-N4 -67°; C2-C3-N4-H11 -50°; C3-N5-O6-H13 -178° | 4.14 |

NC/C(O)=N/O

| conformer | shape | relative energy (kcal/mol) |
| --- | --- | --- |
| 1 | H7-N1-C2-C3 57°; N1-C2-C3-O4 -61°; C2-C3-O4-H11 179°; C3-N5-O6-H12 -179°; hydrogen bond O4-H···O6 1.96 Å | 0.00 |
| 2 | H7-N1-C2-C3 57°; N1-C2-C3-O4 180°; C2-C3-O4-H11 180°; C3-N5-O6-H12 180°; hydrogen bond O4-H···O6 1.96 Å | 0.11 |
| 3 | H7-N1-C2-C3 62°; N1-C2-C3-O4 -58°; C2-C3-O4-H11 179°; C3-N5-O6-H12 179°; hydrogen bond O4-H···O6 1.96 Å | 1.39 |
| 4 | H7-N1-C2-C3 -160°; N1-C2-C3-O4 -166°; C2-C3-O4-H11 -178°; C3-N5-O6-H12 176°; hydrogen bond O4-H···O6 1.96 Å | 1.90 |
| 5 | H7-N1-C2-C3 83°; N1-C2-C3-O4 33°; C2-C3-O4-H11 -13°; C3-N5-O6-H12 -179°; hydrogen bond O4-H···N1 2.04 Å | 2.95 |

NCC/C(=N\O)C(F)(F)F

| conformer | shape | relative energy (kcal/mol) |
| --- | --- | --- |
| 1 | H11-N1-C2-C3 -59°; N1-C2-C3-C4 178°; C2-C3-C4-N5 -79°; C4-N5-O6-H17 -179°; C3-C4-C7-F8 -55° | 0.00 |
| 2 | H11-N1-C2-C3 -66°; N1-C2-C3-C4 57°; C2-C3-C4-N5 -94°; C4-N5-O6-H17 -177°; C3-C4-C7-F8 -180° | 0.21 |
| 3 | H11-N1-C2-C3 -172°; N1-C2-C3-C4 180°; C2-C3-C4-N5 -79°; C4-N5-O6-H17 -178°; C3-C4-C7-F8 -55° | 0.22 |
| 4 | H11-N1-C2-C3 -151°; N1-C2-C3-C4 73°; C2-C3-C4-N5 -77°; C4-N5-O6-H17 31°; C3-C4-C7-F8 -57°; hydrogen bond O6-H···N1 1.79 Å | 0.89 |
| 5 | H11-N1-C2-C3 143°; N1-C2-C3-C4 57°; C2-C3-C4-N5 -84°; C4-N5-O6-H17 33°; C3-C4-C7-F8 -178°; hydrogen bond O6-H···N1 1.86 Å | 1.22 |

NCC/C(=N\O)[C@H]1CO1

| conformer | shape | relative energy (kcal/mol) |
| --- | --- | --- |
| 1 | H10-N1-C2-C3 74°; N1-C2-C3-C4 -59°; C2-C3-C4-N5 -72°; C4-N5-O6-H16 -177°; C3-C4-C7-C8 -32° | 0.00 |
| 2 | H10-N1-C2-C3 -65°; N1-C2-C3-C4 -176°; C2-C3-C4-N5 -80°; C4-N5-O6-H16 -177°; C3-C4-C7-C8 -25° | 0.69 |
| 3 | H10-N1-C2-C3 -172°; N1-C2-C3-C4 -179°; C2-C3-C4-N5 82°; C4-N5-O6-H16 179°; C3-C4-C7-C8 -38° | 0.71 |
| 4 | H10-N1-C2-C3 -59°; N1-C2-C3-C4 -62°; C2-C3-C4-N5 -71°; C4-N5-O6-H16 -178°; C3-C4-C7-C8 -30° | 1.45 |
| 5 | H10-N1-C2-C3 72°; N1-C2-C3-C4 63°; C2-C3-C4-N5 82°; C4-N5-O6-H16 178°; C3-C4-C7-C8 -139° | 2.10 |